Bonds broken and formed, calculated (gas phase, 298.15 K, bond dissociation enthalpies in kJ/mol, from a machine-learned potential, ±3 kJ/mol)

CSCOC(=O)c1cccc(OC(C)=O)c1 + N -> CC(=O)Oc1cccc(C(N)=O)c1 + CSCO; broken C-O in CSCOC(=O)c1cccc(OC(C)=O)c1 408, N-H in N 449; formed C-N in CC(=O)Oc1cccc(C(N)=O)c1 413, O-H in CSCO 437; ΔH 857 - 850 = 7 kJ/mol